Weakest bonds of unstable molecules (calculated, isolated molecules, 298.15 K, ±0.4 kcal/mol)

molecule,weakest bond,bond dissociation enthalpy (kcal/mol)
CS(=O)(=O)COO,O-O,47.3